Computed geometry (isolated molecules, Å, at the energy minimum)

32
C11H15NO4S
C 1.71 -1.01 1.92
O -1.81 0.87 -3.00
H 0.93 -4.10 -0.25
O -0.05 2.44 -2.23
H 1.07 -1.87 -1.29
H 2.45 1.08 0.24
C 1.51 -0.84 0.54
H -1.16 3.13 0.57
H -2.09 3.60 -3.83
H 1.93 -0.15 2.53
C 1.15 -3.23 0.36
H -2.18 4.27 -2.17
O -2.03 3.01 0.14
H -0.95 -0.11 -0.58
H -1.44 0.44 1.02
C 1.35 -3.39 1.73
C 1.63 -2.26 2.50
C -1.97 1.80 -0.54
C 1.56 0.54 -0.07
C -1.02 0.77 0.07
H -3.45 3.14 -2.76
H 1.78 -2.37 3.57
O 0.47 2.40 0.96
N 1.21 -4.65 2.33
C 1.23 -1.97 -0.22
H 1.71 -4.75 3.20
C -2.40 3.41 -2.80
C 0.36 1.34 0.36
S -1.43 2.04 -2.26
H -2.97 1.38 -0.62
H 1.54 0.47 -1.15
H 1.38 -5.42 1.71

Structure: CS(=O)(=O)[C@H](O)CC(=O)Cc1ccc(N)cc1

25
C6H13NO4S
H 0.16 -1.50 -3.13
H -1.11 -3.07 -1.16
H -1.90 -0.91 -2.48
C -0.60 0.24 1.19
O -1.43 1.09 0.95
C 0.66 0.61 1.95
O 3.10 1.43 1.53
H 0.27 -1.58 0.51
C -0.72 -1.19 0.75
H 1.27 3.47 1.21
H 1.91 3.18 -0.43
C -1.67 -1.41 -0.43
H 0.89 -1.09 -1.74
H -0.97 0.28 -1.58
H -2.64 -0.97 -0.19
S 1.88 1.24 0.81
N 0.06 -1.52 -2.13
H 0.46 1.39 2.69
C 1.24 2.82 0.35
O -1.86 -2.79 -0.62
O 1.85 0.39 -0.34
H 0.23 2.70 -0.02
H 1.14 -0.25 2.42
H -1.08 -1.77 1.60
C -1.14 -0.79 -1.71

Structure: CS(=O)(=O)CC(=O)C[C@H](O)CN

26
C6H12O6S2
H -1.45 -0.92 1.97
S -0.89 -0.85 -2.21
O -1.66 -1.40 -3.29
H -0.52 2.94 1.30
C 0.09 2.59 0.47
H 1.09 -0.48 2.35
H -0.82 -2.96 -1.16
O 1.87 0.75 -0.03
H 0.43 1.37 3.59
C 0.82 -0.97 -2.61
H 0.68 3.41 0.07
O 0.78 -2.17 0.62
C 0.32 0.24 2.04
H 0.95 -0.33 -3.49
S 1.27 1.43 1.08
O -1.16 0.48 -1.74
O 2.10 2.10 2.05
C -0.24 -1.58 0.37
C -1.08 -1.96 -0.82
H -1.36 0.24 0.66
H -0.50 2.13 -0.32
O -0.27 0.90 3.12
H 1.06 -2.00 -2.85
H 1.41 -0.59 -1.78
C -0.77 -0.46 1.25
H -2.15 -1.91 -0.61

Structure: CS(=O)(=O)CC(=O)C[C@H](O)S(C)(=O)=O

27
C9H12O4S2
H -0.03 3.00 -3.52
S -1.69 1.96 -2.07
H -2.03 -0.51 2.11
C -1.33 -0.12 1.36
H 0.08 -2.24 2.35
H 0.23 -3.17 0.83
H 1.43 -0.65 -1.02
H 0.79 1.67 0.52
O 2.78 -2.52 1.62
C -0.80 -1.31 0.60
H -2.86 -0.39 -0.68
O -1.18 -1.59 -0.52
H 2.00 -2.35 -1.08
S 1.89 -1.52 1.12
O 1.89 -0.21 1.69
C 0.76 2.48 -1.54
C -0.17 2.59 -2.54
C -1.10 1.52 -0.52
H 1.78 2.82 -1.62
C 2.13 -1.37 -0.62
C 0.23 -2.18 1.27
H 3.15 -1.03 -0.74
H -0.50 0.33 1.91
C -2.04 0.90 0.48
H -2.44 1.68 1.13
O -3.18 0.34 -0.14
C 0.22 1.86 -0.37

Structure: CS(=O)(=O)CC(=O)C[C@H](O)c1cccs1